Relaxed molecules, calculated positions (Å). Atoms in the order of the SMILES, hydrogens last

atom	x (Å)	y (Å)	z (Å)
C1	-1.876	2.177	1.586
C2	-1.074	1.950	0.334
O3	-0.230	2.761	-0.047
N4	-1.352	0.829	-0.357
C5	-0.677	0.508	-1.599
C6	0.797	0.139	-1.458
O7	1.645	1.270	-1.392
C8	1.112	-0.731	-0.243
O9	2.486	-0.995	-0.185
S10	0.236	-2.330	-0.339
C11	0.968	-3.029	1.136
O12	-1.187	-2.021	0.001
H13	-1.225	2.581	2.355
H14	-2.357	1.268	1.942
H15	-2.646	2.917	1.372
H16	-1.845	0.070	0.088
H17	-0.742	1.362	-2.272
H18	-1.219	-0.325	-2.040
H19	1.098	-0.417	-2.350
H20	1.147	1.970	-0.929
H21	0.744	-0.259	0.678
H22	2.909	-0.194	-0.520
H23	2.041	-3.117	0.989
H24	0.511	-4.006	1.275
H25	0.736	-2.378	1.976

Bonds of each atom but hydrogen, with their lengths:
C1: C2 1.504, H13 1.086, H14 1.088, H15 1.089
C2: C1 1.504, O3 1.231, N4 1.346
O3: C2 1.231
N4: C2 1.346, C5 1.450, H16 1.009
C5: N4 1.450, C6 1.526, H17 1.089, H18 1.087
C6: C5 1.526, O7 1.415, C8 1.527, H19 1.093
O7: C6 1.415, H20 0.976
C8: C6 1.527, O9 1.400, S10 1.826, H21 1.098
O9: C8 1.400, H22 0.966
S10: C8 1.826, C11 1.789, O12 1.495
C11: S10 1.789, H23 1.087, H24 1.088, H25 1.088
O12: S10 1.495

Double bonds: C2=O3, S10=O12

SMILES: CC(=O)NC[C@@H](O)[C@H](O)[S@@](C)=O


atom	x (Å)	y (Å)	z (Å)
C1	0.805	-1.514	1.657
Si2	1.448	-0.286	0.406
C3	1.563	1.427	1.143
C4	3.112	-0.855	-0.212
C5	0.321	-0.208	-1.124
O6	0.046	-1.556	-1.513
C7	-0.966	0.594	-1.042
O8	-1.511	0.552	-2.359
C9	-1.937	0.019	-0.016
C10	-3.132	0.892	0.238
F11	-2.780	2.100	0.699
F12	-3.861	1.108	-0.877
F13	-3.956	0.350	1.137
H14	0.466	-2.420	1.154
H15	1.604	-1.791	2.346
H16	-0.019	-1.129	2.257
H17	1.903	2.157	0.406
H18	2.275	1.441	1.971
H19	0.602	1.768	1.531
H20	3.023	-1.837	-0.679
H21	3.519	-0.167	-0.953
H22	3.830	-0.934	0.605
H23	0.915	0.283	-1.908
H24	-0.441	-1.506	-2.343
H25	-0.717	1.626	-0.772
H26	-2.387	0.940	-2.356
H27	-1.441	-0.097	0.946
H28	-2.284	-0.961	-0.340

Bonds of each atom but hydrogen, with their lengths:
C1: Si2 1.867, H14 1.090, H15 1.091, H16 1.090
Si2: C1 1.867, C3 1.868, C4 1.864, C5 1.902
C3: Si2 1.868, H17 1.092, H18 1.092, H19 1.091
C4: Si2 1.864, H20 1.091, H21 1.090, H22 1.091
C5: Si2 1.902, O6 1.430, C7 1.519, H23 1.099
O6: C5 1.430, H24 0.964
C7: C5 1.519, O8 1.426, C9 1.525, H25 1.095
O8: C7 1.426, H26 0.958
C9: C7 1.525, C10 1.502, H27 1.089, H28 1.089
C10: C9 1.502, F11 1.340, F12 1.350, F13 1.335
F11: C10 1.340
F12: C10 1.350
F13: C10 1.335

SMILES: C[Si](C)(C)[C@@H](O)[C@@H](O)CC(F)(F)F